Bonds broken and formed (computed, isolated molecules, 298.15 K, bond dissociation enthalpies in kJ/mol, machine-learned potential, ±2 kJ/mol):

CN(C)CCCCF + chloromethane, CCl → CCCCN(C)C + FCCl: ΔH 7.6 kJ/mol
  broken: C-C in CN(C)CCCCF 386.2, C-Cl in chloromethane, CCl 349.7
  formed: C-C in CCCCN(C)C 373.2, C-Cl in FCCl 355.1

CN=C(C)OC(C)=O + chlorine, ClCl → CC(=O)OC(C)=NCCl + hydrogen chloride, Cl: ΔH -118.2 kJ/mol
  broken: C-H in CN=C(C)OC(C)=O 375.7, Cl-Cl in chlorine, ClCl 242.0
  formed: C-Cl in CC(=O)OC(C)=NCCl 304.8, H-Cl in hydrogen chloride, Cl 431.1